Isomers, calculated (gas phase, 298.15 K):

**C19H23N3O (±1.4 kJ/mol)**

isomer: enthalpy above the lowest of these (kJ/mol)
- O=C(Nc1nccc2ccncc12)[C@H]1CCC[C@H]2CCCC[C@@H]21: 0.0
- O=C(Nc1nccc2ccncc12)[C@H]1CCC[C@@H]2CCCC[C@@H]21: 7.1
- O=C(Nc1nccc2ccncc12)[C@H]1CCC[C@@H]2CCCC[C@H]21: 31.2
- O=C(Nc1nccc2ccncc12)[C@H]1CCC[C@H]2CCCC[C@H]21: 34.4

**C6H10O3 (±1.7 kJ/mol)**

- CO[C@H]1O[C@H]1CC(C)=O: 0.0
- COC[C@H]1O[C@@H]1C(C)=O: 27.4

**C7H8O2 (±0.8 kJ/mol)**

- CC#C/C=C/C(=O)OC: 0.0
- CC#C/C=C\C(=O)OC: 10.2

**C10H11NO3 (±3 kJ/mol)**

- CC(=O)OCNC(=O)c1ccccc1: 0.0
- O=C[C@H](CO)NC(=O)c1ccccc1: 76.4